## Binding of pairs of molecules (computed, isolated molecules, best geometry found, against the relaxed molecules far apart, ±0.004 eV)

pair: energy gained on contact (eV) | closest contact
O=c1cc[nH]c(=O)[nH]1 (uracil) with CP (methylphosphine): 0.301 | H···P 2.50 Å
O=[N+]([O-])[C@@H]1CO1 with OC=O: 0.385 | O···H 1.84 Å
O=C=CC(=O)O with O=c1cccc[nH]1 (2-pyridone): 0.849 | H···O 1.59 Å
O=C(C[SiH3])CCl with Clc1ccccc1 (chlorobenzene): 0.240 | H···H 2.65 Å
O/N=C/C(F)F with CC(=O)O (acetic acid): 0.398 | H···O 1.82 Å
CN(C)C=C=O with CNC(C)=O (N-methylacetamide): 0.323 | N···H 2.00 Å